A distorted molecule, calculated positions (Å) and forces (meV/Å, ±9). Atoms in the order of the SMILES, hydrogens last

# C#CCCC(=O)C#C

Energy above the relaxed shape: 871 meV

14
positions, forces
C -0.162 -2.764 2.144 -79 1251 -2194
C -0.170 -2.144 1.129 99 1631 -1415
C -0.183 -1.317 -0.086 -11 -1604 -1897
C -0.020 0.192 0.077 1598 -2464 2039
C 0.019 0.906 -1.164 -713 1433 -226
O -0.223 0.411 -2.216 -204 -1205 -2240
C 0.237 2.323 -1.085 1513 7461 644
C 0.451 3.595 -1.009 -1176 -6370 -161
H -0.114 -3.231 3.003 131 -2098 3561
H -1.148 -1.474 -0.582 87 -130 44
H 0.562 -1.793 -0.840 -985 1131 1248
H -0.753 0.545 0.769 -444 578 346
H 0.958 0.302 0.536 150 535 424
H 0.562 4.642 -0.822 35 -150 -173